**Heats of reaction, calculated (isolated molecules, 298.15 K, from a machine-learned potential, ±4 kJ/mol)**

| reaction | type | ΔH (kJ/mol) |
| --- | --- | --- |
| BrCCc1nc2ccc(Cc3ccccc3)cc2[nH]1 = C=Cc1nc2ccc(Cc3ccccc3)cc2[nH]1 + Br | reverse of the addition of hydrogen bromide to the C=C bond | 65 |
| BrCC(Br)c1nc2ccc(Cc3ccccc3)cc2[nH]1 = C=Cc1nc2ccc(Cc3ccccc3)cc2[nH]1 + BrBr | reverse of the addition of bromine to the C=C bond | 105 |
| CC(O)c1nc2ccc(Cc3ccccc3)cc2[nH]1 = C=Cc1nc2ccc(Cc3ccccc3)cc2[nH]1 + O | reverse of the addition of water to the C=C bond | 43 |
| CC(Br)c1nc2ccc(Cc3ccccc3)cc2[nH]1 = C=Cc1nc2ccc(Cc3ccccc3)cc2[nH]1 + Br | reverse of the addition of hydrogen bromide to the C=C bond | 68 |
| C=C + Cc1nc2ccc(Cc3ccccc3)cc2[nH]1 = C=Cc1nc2ccc(Cc3ccccc3)cc2[nH]1 + C | reverse of the exchange of groups with methane | -28 |
| CCc1nc2ccc(Cc3ccccc3)cc2[nH]1 = C=Cc1nc2ccc(Cc3ccccc3)cc2[nH]1 + [H][H] | reverse of the hydrogenation of the C=C bond | 119 |
| C=Cc1nc2ccc(Cc3ccccc3)c([N+](=O)[O-])c2[nH]1 + O = C=Cc1nc2ccc(Cc3ccccc3)cc2[nH]1 + O[N+](=O)[O-] | reverse of the nitration of the aromatic ring with nitric acid | 130 |
| C1=CCC(c2nc3ccc(Cc4ccccc4)cc3[nH]2)CC1 = C=Cc1nc2ccc(Cc3ccccc3)cc2[nH]1 + C=CC=C | reverse of the Diels-Alder reaction with 1,3-butadiene | 162 |